Deprotonation enthalpies of CC(=O)NCOC(=O)C1(Cl)Sc2cn[nH]c21 (calculated, gas phase, 298.15 K, ±0.6 kcal/mol)

ion formed                             atom  deprotonation enthalpy (kcal/mol)
CC(=O)NCOC(=O)C1(Cl)Sc2cn[n-]c21       N     334.5
CC(=O)[N-]COC(=O)C1(Cl)Sc2cn[nH]c21    N     334.6
[CH2-]C(=O)NCOC(=O)C1(Cl)Sc2cn[nH]c21  C     349.3